Computed reaction enthalpies from bond strengths (isolated molecules, 298.15 K, bond dissociation enthalpies in kJ/mol, machine-learned potential, ±3 kJ/mol):

CSc1cccc(NC(=O)CC(=O)O)c1 + hydrogen chloride, Cl -> CSc1cccc(NC(=O)CCl)c1 + formic acid, O=CO
Broken: C-C in CSc1cccc(NC(=O)CC(=O)O)c1 373.6, Cl-H in hydrogen chloride, Cl 431.1
Formed: C-Cl in CSc1cccc(NC(=O)CCl)c1 333.4, C-H in formic acid, O=CO 411.6
ΔH = 804.7 - 745.0 = 59.7 kJ/mol

CSc1cccc(NC(=O)CC(C)=O)c1 + hydrogen peroxide, OO -> CSc1cccc(NC(=O)CC(=O)O)c1 + methanol, CO
Broken: C-C in CSc1cccc(NC(=O)CC(C)=O)c1 362.4, O-O in hydrogen peroxide, OO 209.5
Formed: C-O in CSc1cccc(NC(=O)CC(=O)O)c1 462.6, C-O in methanol, CO 384.1
ΔH = 571.9 - 846.7 = -274.8 kJ/mol